Enthalpies of homolysis (computed, isolated molecules, 298.15 K, some bonds left out, from a machine-learned potential, ±2 kJ/mol):

CC(=O)OCOc1cccc(CN)c1:

bond: radicals formed; enthalpy of homolysis (kJ/mol)
C-O: [CH2]OC(C)=O + NCc1cccc([O])c1; 286.0
C-N: [CH2]c1cccc(OCOC(C)=O)c1 + [NH2] (amino radical); 305.5
C-H: CC(=O)OCOc1cccc([CH]N)c1 + [H] (hydrogen atom); 339.0
C-O: CC([O])=O + [CH2]Oc1cccc(CN)c1; 373.1
C-C: [CH3] (methyl radical) + NCc1cccc(OCO[C]=O)c1; 393.4
C-C: CC(=O)OCOc1c[c]ccc1 + [CH2]N; 397.8
C-O: C[C]=O (acetyl radical) + NCc1cccc(OC[O])c1; 406.3
C-H: [CH2]C(=O)OCOc1cccc(CN)c1 + [H] (hydrogen atom); 412.6
C-H: CC(=O)O[CH]Oc1cccc(CN)c1 + [H] (hydrogen atom); 414.2
C-O: CC(=O)OC[O] + NCc1c[c]ccc1; 416.7
N-H: CC(=O)OCOc1cccc(C[NH])c1 + [H] (hydrogen atom); 420.1
C-H: CC(=O)OCOc1c[c]cc(CN)c1 + [H] (hydrogen atom); 470.2
C-H: CC(=O)OCOc1[c]c(CN)ccc1 + [H] (hydrogen atom); 471.4
C-H: CC(=O)OCOc1[c]ccc(CN)c1 + [H] (hydrogen atom); 473.9
C-H: CC(=O)OCOc1cc[c]c(CN)c1 + [H] (hydrogen atom); 474.9

COC(=O)NC(=O)NF:

F-N: COC(=O)NC([NH])=O + [F] (fluorine atom); 299.1
C-N: COC(=O)N[C]=O + [NH]F; 339.1
C-O: [CH3] (methyl radical) + [O]C(=O)NC(=O)NF; 387.2
N-H: COC(=O)NC(=O)[N]F + [H] (hydrogen atom); 405.9
C-H: [CH2]OC(=O)NC(=O)NF + [H] (hydrogen atom); 420.4
C-O: C[O] (methoxy radical) + O=[C]NC(=O)NF; 430.2
C-N: CO[C]=O + [NH]C(=O)NF; 445.8
N-H: COC(=O)[N]C(=O)NF + [H] (hydrogen atom); 489.5

N=Cc1cccs1:

N-H: [N]=Cc1cccs1 + [H] (hydrogen atom); 386.9
C-H: N=[C]c1cccs1 + [H] (hydrogen atom); 402.2
C-C: [CH]=N + [c]1cccs1; 462.0
C-H: N=Cc1c[c]cs1 + [H] (hydrogen atom); 484.0
C-H: N=Cc1[c]ccs1 + [H] (hydrogen atom); 484.1
C-H: N=Cc1cc[c]s1 + [H] (hydrogen atom); 490.9

CCCS(=O)(=O)NCC(F)(F)F:

N-S: CCC[S](=O)=O + [NH]CC(F)(F)F; 311.6
C-S: [CH2]CC + O=[S](=O)NCC(F)(F)F; 317.2
C-N: CCCS([NH])(=O)=O + [CH2]C(F)(F)F; 371.3
C-C: [CH3] (methyl radical) + [CH2]CS(=O)(=O)NCC(F)(F)F; 373.0
C-C: [CH2]C (ethyl radical) + [CH2]S(=O)(=O)NCC(F)(F)F; 384.5
C-C: [CH2]NS(=O)(=O)CCC + F[C](F)F; 393.2
C-H: CCCS(=O)(=O)N[CH]C(F)(F)F + [H] (hydrogen atom); 402.5
C-H: C[CH]CS(=O)(=O)NCC(F)(F)F + [H] (hydrogen atom); 408.6
C-H: CC[CH]S(=O)(=O)NCC(F)(F)F + [H] (hydrogen atom); 418.7
N-H: CCCS(=O)(=O)[N]CC(F)(F)F + [H] (hydrogen atom); 424.0
C-H: [CH2]CCS(=O)(=O)NCC(F)(F)F + [H] (hydrogen atom); 427.4
C-F: CCCS(=O)(=O)NC[C](F)F + [F] (fluorine atom); 535.3

CS(=O)(=O)C1CC(C(N)=O)CCC1=O:

C-S: C[S](=O)=O + NC(=O)C1C[CH]C(=O)CC1; 275.5
C-S: [CH3] (methyl radical) + NC(=O)C1CCC(=O)C([S](=O)=O)C1; 308.7
C-C: CS(=O)(=O)C1C[CH]CCC1=O + N[C]=O; 365.2
C-H: CS(=O)(=O)C1CC(C(N)=O)C[CH]C1=O + [H] (hydrogen atom); 375.8
C-H: CS(=O)(=O)C1C[C](C(N)=O)CCC1=O + [H] (hydrogen atom); 386.3
C-H: CS(=O)(=O)[C]1CC(C(N)=O)CCC1=O + [H] (hydrogen atom); 394.8
C-H: CS(=O)(=O)C1[CH]C(C(N)=O)CCC1=O + [H] (hydrogen atom); 403.1
C-H: CS(=O)(=O)C1CC(C(N)=O)[CH]CC1=O + [H] (hydrogen atom); 417.3
C-N: CS(=O)(=O)C1CC([C]=O)CCC1=O + [NH2] (amino radical); 418.6
C-H: [CH2]S(=O)(=O)C1CC(C(N)=O)CCC1=O + [H] (hydrogen atom); 437.9
N-H: CS(=O)(=O)C1CC(C([NH])=O)CCC1=O + [H] (hydrogen atom); 472.4

CC1COC([N+](=O)[O-])C1:

C-N: CC1C[CH]OC1 + O=[N+][O-]; 252.1
C-C: [CH3] (methyl radical) + O=[N+]([O-])C1C[CH]CO1; 370.9
C-H: CC1CO[C]([N+](=O)[O-])C1 + [H] (hydrogen atom); 383.7
C-H: CC1[CH]OC([N+](=O)[O-])C1 + [H] (hydrogen atom); 404.1
C-H: C[C]1COC([N+](=O)[O-])C1 + [H] (hydrogen atom); 405.0
C-H: CC1[CH]C([N+](=O)[O-])OC1 + [H] (hydrogen atom); 414.7
C-H: [CH2]C1COC([N+](=O)[O-])C1 + [H] (hydrogen atom); 425.6